## Isomers of C11H11N9O2S (calculated, gas phase, 298.15 K, from a machine-learned potential, ±0.014 eV)

isomer,ΔH relative to the lowest isomer listed (eV)
O=Cn1c(/N=C/c2nsc(CO)n2)cnc1NCn1cncn1,0.000
O=Cn1c(/N=C\c2nsc(CO)n2)cnc1NCn1cncn1,0.101